## Conformers, computed (isolated molecules, atoms numbered as in the SMILES, hydrogens last, machine-learned potential, ±0.1 kcal/mol)

### CC(C)/C=C\[C@@H]1C[C@@H]1C(F)(F)F

conformer,shape,energy above the lowest (kcal/mol)
1,C1-C2-C4-C5 -117°; C4-C5-C6-C7 -157°; C7-C8-C9-F10 -24°,0.00
2,C1-C2-C4-C5 123°; C4-C5-C6-C7 -162°; C7-C8-C9-F10 94°,0.00
3,C1-C2-C4-C5 119°; C4-C5-C6-C7 -60°; C7-C8-C9-F10 -27°,0.99

### CC(C)/C=C\[C@@H]1C[C@H]1C(F)(F)F

conformer,shape,energy above the lowest (kcal/mol)
1,C1-C2-C4-C5 -118°; C4-C5-C6-C7 127°; C7-C8-C9-F10 -86°,0.00
2,C1-C2-C4-C5 124°; C4-C5-C6-C7 146°; C7-C8-C9-F10 34°,0.04
3,C1-C2-C4-C5 -121°; C4-C5-C6-C7 -54°; C7-C8-C9-F10 153°,0.29
4,C1-C2-C4-C5 122°; C4-C5-C6-C7 -58°; C7-C8-C9-F10 155°,0.33
5,C1-C2-C4-C5 118°; C4-C5-C6-C7 37°; C7-C8-C9-F10 34°,2.21

### CS[C@@H](F)Cc1ccccc1

conformer,shape,energy above the lowest (kcal/mol)
1,C1-S2-C3-F4 64°; S2-C3-C5-C6 176°; C3-C5-C6-C7 85°,0.00
2,C1-S2-C3-F4 66°; S2-C3-C5-C6 72°; C3-C5-C6-C7 79°,0.04
3,C1-S2-C3-F4 71°; S2-C3-C5-C6 -53°; C3-C5-C6-C7 -79°,0.33
4,C1-S2-C3-F4 -64°; S2-C3-C5-C6 68°; C3-C5-C6-C7 84°,0.80
5,C1-S2-C3-F4 -69°; S2-C3-C5-C6 171°; C3-C5-C6-C7 86°,0.81

### CC(=O)/C=C/c1cnc(O)nc1C(F)(F)F

conformer,shape,energy above the lowest (kcal/mol)
1,C1-C2-C4-C5 0°; C4-C5-C6-C7 -26°; N8-C9-O10-H23 -180°; N11-C12-C13-F14 4°,0.00
2,C1-C2-C4-C5 -1°; C4-C5-C6-C7 26°; N8-C9-O10-H23 0°; N11-C12-C13-F14 -125°,0.00
3,C1-C2-C4-C5 -176°; C4-C5-C6-C7 28°; N8-C9-O10-H23 180°; N11-C12-C13-F14 115°,0.67
4,C1-C2-C4-C5 -178°; C4-C5-C6-C7 27°; N8-C9-O10-H23 0°; N11-C12-C13-F14 116°,0.87
5,C1-C2-C4-C5 180°; C4-C5-C6-C7 152°; N8-C9-O10-H23 0°; N11-C12-C13-F14 16°,2.34

### CC(=O)/C=C\c1cnc(O)nc1C(F)(F)F

conformer,shape,energy above the lowest (kcal/mol)
1,C1-C2-C4-C5 167°; C4-C5-C6-C7 49°; N8-C9-O10-H23 -1°; N11-C12-C13-F14 -128°,0.00
2,C1-C2-C4-C5 165°; C4-C5-C6-C7 83°; N8-C9-O10-H23 -179°; N11-C12-C13-F14 -109°,0.94
3,C1-C2-C4-C5 159°; C4-C5-C6-C7 93°; N8-C9-O10-H23 -180°; N11-C12-C13-F14 -110°,0.99
4,C1-C2-C4-C5 -31°; C4-C5-C6-C7 -50°; N8-C9-O10-H23 -180°; N11-C12-C13-F14 3°,1.29
5,C1-C2-C4-C5 30°; C4-C5-C6-C7 53°; N8-C9-O10-H23 0°; N11-C12-C13-F14 123°,1.32

### C[C@@](CCN)(CC(=O)Nc1cccnc1)c1ncc(F)o1

conformer,shape,energy above the lowest (kcal/mol)
1,C1-C2-C3-C4 -163°; C2-C3-C4-N5 -57°; C3-C4-N5-H29 84°; C1-C2-C6-C7 -71°; C2-C6-C7-O8 86°; hydrogen bond N9-H···N5 2.03 Å,0.00
2,C1-C2-C3-C4 -180°; C2-C3-C4-N5 177°; C3-C4-N5-H29 175°; C1-C2-C6-C7 39°; C2-C6-C7-O8 -99°; hydrogen bond N9-H···N17 2.03 Å,0.16
3,C1-C2-C3-C4 -179°; C2-C3-C4-N5 175°; C3-C4-N5-H29 -178°; C1-C2-C6-C7 39°; C2-C6-C7-O8 -99°; hydrogen bond N9-H···N17 2.04 Å,1.74
4,C1-C2-C3-C4 -59°; C2-C3-C4-N5 177°; C3-C4-N5-H29 -179°; C1-C2-C6-C7 -155°; C2-C6-C7-O8 106°; hydrogen bond N9-H···N17 1.96 Å,2.11
5,C1-C2-C3-C4 -47°; C2-C3-C4-N5 -54°; C3-C4-N5-H29 177°; C1-C2-C6-C7 172°; C2-C6-C7-O8 88°,2.63